Geometry (calculated, isolated molecules, Å, at the energy minimum)

C#C[C@H]1[C@@H](B(O)O)CCCC[C@@]1(C)C(=O)OCNC, C13H22BNO4:

41
C#C[C@H]1[C@@H](B(O)O)CCCC[C@@]1(C)C(=O)OCNC
H 1.4343 -3.5782 -0.4580
C -0.9720 -1.9325 -0.8291
H 2.1067 -3.1468 -2.0155
H -0.9809 -1.3567 2.0548
C 2.1181 -1.5564 -0.5647
H 0.8466 3.5507 -0.3479
C 1.4609 -1.1800 0.7624
H 3.1666 -1.7872 -0.3715
C -0.7068 -0.4422 -0.4835
H 1.1252 -2.0982 1.2515
C -0.0704 0.9257 -2.6926
C 0.2722 -0.2159 0.7134
H 0.1367 -0.2704 2.8780
O -0.2303 2.0979 0.6525
H 1.6942 3.6612 1.7850
C -0.0260 4.0354 2.8485
C 1.4710 -2.7804 -1.2061
H -2.2129 -0.5782 -2.7409
H -0.9614 4.5629 2.6634
N 0.7822 4.0689 1.6405
C -0.3314 0.3103 -1.6873
H 0.4999 4.5544 3.6459
H -0.7687 3.9961 0.2876
H -0.9907 -2.4990 0.1057
O -2.8386 -1.2716 -2.5112
C -0.5245 -0.3676 2.0162
O -3.1876 -3.1269 -1.1332
H 2.1147 -0.7085 -1.2518
C 0.1730 3.4986 0.5022
H -1.3083 0.3832 2.0903
H 2.1998 -0.7293 1.4242
H -3.9984 -3.1525 -1.6468
H 0.1842 1.4712 -3.5679
H 0.1447 -1.9405 -2.6688
O 1.9431 1.5439 0.5822
H -1.6516 0.0028 -0.1574
C 0.7813 1.2190 0.6396
H -0.2684 3.0239 3.1886
B -2.3868 -2.0950 -1.5201
H -0.3122 -3.5300 -2.1051
C 0.0722 -2.5619 -1.7731

Rotational constants (GHz): 0.611, 0.240, 0.217

C#Cc1cccc(CCN(C)C)c1, C12H15N:

28
C#Cc1cccc(CCN(C)C)c1
C -1.8069 -0.1404 -3.2018
C -1.4019 0.6839 -0.9680
H -2.4963 -0.3653 -4.0022
H 0.0176 -0.7004 1.3721
H -1.7871 1.0995 -0.0458
C 0.4330 -0.0692 -2.3143
H 1.2993 -1.9407 3.1730
H 1.4940 -0.2432 -2.4398
C -3.6936 0.6346 -1.8352
H 0.6386 0.4702 3.4279
C -0.4454 -0.3653 -3.3512
H -0.0673 -0.7687 -4.2797
H 2.9851 -1.4551 3.4416
H 1.3032 -1.3396 0.3481
C -0.0356 0.4597 -1.1117
H 1.5353 1.6767 2.4806
C 0.9055 0.7366 0.0274
C 2.2148 -1.5744 2.6817
C -2.2938 0.3886 -2.0031
C 1.0129 -0.4756 0.9490
H -5.9102 1.0318 -1.5597
C -4.8732 0.8459 -1.6887
C 1.6081 0.7029 2.9581
H 0.5500 1.6041 0.5832
H 2.3601 0.7700 3.7420
H 2.5467 -2.3281 1.9698
N 2.0064 -0.3107 1.9976
H 1.9008 0.9722 -0.3509

Rotational constants (GHz): 1.527, 0.356, 0.311

O=C(O)CNc1cccc(C(F)(F)F)c1, C9H8F3NO2:

23
O=C(O)CNc1cccc(C(F)(F)F)c1
H 2.6470 -1.5855 -2.3201
H -1.8822 1.2928 0.2284
O -4.4473 0.8490 0.6411
C 2.0546 0.2173 0.4647
C 2.7665 0.9189 1.5832
O -3.9933 -0.3711 -1.1862
H 0.1924 -1.7037 -2.2950
H 0.1298 0.6579 1.2886
F 3.9641 1.3797 1.2099
F 2.0667 1.9621 2.0486
H -5.3330 0.7916 0.2609
C 2.0978 -1.0956 -1.5288
C -3.6266 0.1830 -0.1842
H -2.1827 -0.0255 1.3524
C 0.6634 0.1637 0.4908
C 2.7869 -0.4038 -0.5343
H 3.8643 -0.3470 -0.5410
C 0.7169 -1.1614 -1.5191
F 2.9734 0.1006 2.6266
N -1.3996 -0.6382 -0.5016
C -2.2012 0.2444 0.2946
C -0.0226 -0.5300 -0.5076
H -1.8352 -0.8992 -1.3718

Rotational constants (GHz): 1.121, 0.275, 0.231